Conformers (computed, gas phase, atoms numbered as in the SMILES, hydrogens last, machine-learned potential, ±0.4 kJ/mol)

CS(=O)(=O)COC(=O)NN(C=O)c1n[nH]c(F)n1

conformer	shape	energy above the lowest (kJ/mol)
1	C1-S2-C5-O6 -64°; S2-C5-O6-C7 97°; C5-O6-C7-O8 12°; O6-C7-N9-N10 -10°; C7-N9-N10-C11 -82°	0.0
2	C1-S2-C5-O6 -63°; S2-C5-O6-C7 98°; C5-O6-C7-O8 4°; O6-C7-N9-N10 162°; C7-N9-N10-C11 -65°	0.3
3	C1-S2-C5-O6 -61°; S2-C5-O6-C7 -156°; C5-O6-C7-O8 -3°; O6-C7-N9-N10 -170°; C7-N9-N10-C11 -95°	16.0

CS(=O)(=O)COC(=O)c1c[nH]nc1S(=O)(=O)Nc1ccccc1

conformer	shape	energy above the lowest (kJ/mol)
1	C1-S2-C5-O6 68°; S2-C5-O6-C7 -180°; C5-O6-C7-O8 0°; O6-C7-C9-C10 174°; N12-C13-S14-O15 -1°; hydrogen bond N17-H···O4 2.01 Å	0.0
2	C1-S2-C5-O6 68°; S2-C5-O6-C7 -94°; C5-O6-C7-O8 -4°; O6-C7-C9-C10 21°; N12-C13-S14-O15 -127°; hydrogen bond N17-H···O8 2.13 Å	16.9
3	C1-S2-C5-O6 -159°; S2-C5-O6-C7 92°; C5-O6-C7-O8 11°; O6-C7-C9-C10 12°; N12-C13-S14-O15 -125°; hydrogen bond N17-H···O8 2.10 Å	21.0
4	C1-S2-C5-O6 -64°; S2-C5-O6-C7 -179°; C5-O6-C7-O8 -3°; O6-C7-C9-C10 -19°; N12-C13-S14-O15 -6°; hydrogen bond N17-H···O8 2.13 Å	22.7

CS(=O)(=O)COC(=O)c1cc2ccc(C(F)F)c(F)c2cc1N

conformer	shape	energy above the lowest (kJ/mol)
1	C1-S2-C5-O6 66°; S2-C5-O6-C7 -99°; C5-O6-C7-O8 0°; O6-C7-C9-C10 1°; C13-C14-C15-F16 -55°; hydrogen bond N23-H···O8 1.95 Å	0.0
2	C1-S2-C5-O6 66°; S2-C5-O6-C7 -100°; C5-O6-C7-O8 1°; O6-C7-C9-C10 -1°; C13-C14-C15-F16 55°; hydrogen bond N23-H···O8 1.95 Å	0.1
3	C1-S2-C5-O6 100°; S2-C5-O6-C7 -81°; C5-O6-C7-O8 -3°; O6-C7-C9-C10 -13°; C13-C14-C15-F16 -58°; hydrogen bond N23-H···O8 1.97 Å	1.4
4	C1-S2-C5-O6 -63°; S2-C5-O6-C7 177°; C5-O6-C7-O8 -3°; O6-C7-C9-C10 -14°; C13-C14-C15-F16 56°; hydrogen bond N23-H···O8 1.98 Å	3.4
5	C1-S2-C5-O6 -66°; S2-C5-O6-C7 105°; C5-O6-C7-O8 9°; O6-C7-C9-C10 -146°; C13-C14-C15-F16 61°	4.4